## Computed reaction enthalpies from bond strengths (gas phase, 298.15 K, bond dissociation enthalpies in kcal/mol, ±0.5 kcal/mol)

C=COCP(C)C + ammonia, N -> CP(C)CN + vinyl alcohol, C=CO; broken C-O in C=COCP(C)C 59.1, N-H in ammonia, N 107.2; formed C-N in CP(C)CN 79.1, O-H in vinyl alcohol, C=CO 85.5; ΔH 166.3 - 164.6 = 1.7 kcal/mol